A distorted molecule: calculated positions (Å) and forces (eV/Å, ±0.009); atoms in the order of the SMILES, hydrogens last

# COCC(=S)CS(C)(=O)=O

Energy above the relaxed shape: 0.320 eV

20
positions, forces
C 2.458 -0.630 -1.689 3.762 -0.750 0.056
O 1.103 -0.564 -1.607 -1.596 -0.589 0.398
C 0.611 -1.407 -0.567 -0.100 0.583 0.105
C -0.810 -1.032 -0.230 -0.453 -0.627 0.006
S -1.863 -2.134 0.386 0.575 0.591 -0.262
C -1.195 0.392 -0.465 0.343 0.309 -0.380
S -0.625 1.489 0.834 1.897 0.016 -1.055
C -1.615 1.135 2.204 -1.797 0.893 -0.368
O 0.737 1.091 1.132 -0.840 0.193 0.115
O -0.860 2.824 0.365 -0.291 -0.177 0.337
H 2.877 -1.696 -1.901 -0.879 1.434 0.388
H 2.849 -0.008 -2.532 -0.671 -0.329 0.721
H 2.979 -0.277 -0.727 -0.787 -0.391 -1.179
H 0.663 -2.472 -0.794 0.091 0.017 -0.282
H 1.186 -1.223 0.348 0.114 0.001 -0.011
H -2.268 0.509 -0.540 -0.161 0.038 -0.105
H -0.661 0.807 -1.351 -0.461 -0.298 0.569
H -2.671 1.373 1.943 0.763 -0.049 0.175
H -1.561 0.105 2.442 0.318 -0.904 0.389
H -1.282 1.797 2.985 0.172 0.041 0.381